## Conformers (calculated, gas phase, atoms numbered as in the SMILES, hydrogens last, machine-learned potential, ±0.4 kJ/mol)

### CC(=O)C/C=C\c1cccc(C(F)(F)F)c1

conformer	shape	relative energy (kJ/mol)
1	C1-C2-C4-C5 78°; C2-C4-C5-C6 104°; C5-C6-C7-C8 -40°; C10-C11-C12-F13 88°	0.0
2	C1-C2-C4-C5 -77°; C2-C4-C5-C6 -103°; C5-C6-C7-C8 38°; C10-C11-C12-F13 100°	0.1
3	C1-C2-C4-C5 -172°; C2-C4-C5-C6 103°; C5-C6-C7-C8 137°; C10-C11-C12-F13 -21°	0.7
4	C1-C2-C4-C5 172°; C2-C4-C5-C6 -146°; C5-C6-C7-C8 144°; C10-C11-C12-F13 -143°	0.9
5	C1-C2-C4-C5 -172°; C2-C4-C5-C6 102°; C5-C6-C7-C8 138°; C10-C11-C12-F13 -37°	1.0

### CC(=O)C/C=C\c1cccc(C=O)c1

conformer	shape	relative energy (kJ/mol)
1	C1-C2-C4-C5 75°; C2-C4-C5-C6 102°; C5-C6-C7-C8 145°; C10-C11-C12-O13 -1°	0.0
2	C1-C2-C4-C5 -161°; C2-C4-C5-C6 102°; C5-C6-C7-C8 143°; C10-C11-C12-O13 -174°	0.7
3	C1-C2-C4-C5 -74°; C2-C4-C5-C6 -103°; C5-C6-C7-C8 37°; C10-C11-C12-O13 180°	1.2
4	C1-C2-C4-C5 172°; C2-C4-C5-C6 -148°; C5-C6-C7-C8 147°; C10-C11-C12-O13 -178°	1.4